Conformers of CC(OC(F)(F)F)(OC(F)(F)F)N(C=O)S(=O)(=O)c1cnno1 (computed, gas phase, atoms numbered as in the SMILES, hydrogens last, machine-learned potential, ±0.4 kJ/mol):

| conformer | shape | relative energy (kJ/mol) |
| --- | --- | --- |
| 1 | C1-C2-O3-C4 169°; C2-O3-C4-F5 43°; C1-C2-O8-C9 -32°; C2-O8-C9-F10 -169°; C1-C2-N13-C14 74° | 0.0 |
| 2 | C1-C2-O3-C4 22°; C2-O3-C4-F5 -68°; C1-C2-O8-C9 -152°; C2-O8-C9-F10 -48°; C1-C2-N13-C14 78° | 10.3 |
| 3 | C1-C2-O3-C4 43°; C2-O3-C4-F5 -76°; C1-C2-O8-C9 25°; C2-O8-C9-F10 167°; C1-C2-N13-C14 59° | 10.4 |
| 4 | C1-C2-O3-C4 79°; C2-O3-C4-F5 -38°; C1-C2-O8-C9 27°; C2-O8-C9-F10 163°; C1-C2-N13-C14 56° | 13.5 |
| 5 | C1-C2-O3-C4 160°; C2-O3-C4-F5 -80°; C1-C2-O8-C9 -27°; C2-O8-C9-F10 -52°; C1-C2-N13-C14 105° | 15.8 |